## Geometry, calculated (gas phase, Å, at the energy minimum)

### CO[C@H](CO/C=N/O)c1cc(NN)ccc1S(N)(=O)=O, C10H16N4O5S

Rotational constants (GHz): 0.319, 0.227, 0.170

36
C10H16N4O5S
S 2.6622 -0.6580 0.7469
H 1.3479 -0.0930 -1.4424
C 1.1716 0.1173 1.2739
C 0.3033 0.0462 -1.1534
C -0.7365 -2.7952 -3.1130
O -0.1371 -1.6695 -2.7214
N 3.4590 -0.9783 2.1447
C 0.1950 0.4192 0.3186
N -1.5374 -3.4395 -2.3624
H 1.5087 1.9020 -2.5460
C -0.4425 -1.2463 -1.3934
H 0.7253 2.6505 -1.1385
H 0.0282 2.8657 -2.7612
H 4.3561 -0.5158 2.1599
H -3.7473 2.0586 1.0928
C 0.5462 2.1721 -2.1056
H -2.2695 2.5190 3.3584
C -0.1815 1.1130 3.0025
H -2.5662 -4.9949 -2.4070
H 3.5211 -1.9723 2.3084
O 3.4396 0.3039 0.0283
H -0.3235 1.3814 4.0411
N -3.1633 2.7239 1.5803
C 0.9757 0.4689 2.6098
N -2.3433 2.0272 2.4846
H -1.5175 -1.0864 -1.2943
H -0.4775 -3.1001 -4.1192
H 1.7388 0.2375 3.3361
C -1.1708 1.4216 2.0613
O 2.3163 -1.9065 0.1399
H -1.7042 1.3017 -0.0264
O -2.0070 -4.5764 -3.0630
H -2.5975 3.2082 0.8907
O -0.2827 1.0334 -1.9734
H -0.1244 -2.0087 -0.6841
C -0.9654 1.0696 0.7266

### C=CCC(=O)C(=O)F, C5H5FO2

Rotational constants (GHz): 3.086, 1.585, 1.205

13
C5H5FO2
H -0.5361 -0.7922 1.8384
H 1.2537 0.8866 -0.0239
C 0.9589 -0.0816 0.3762
O -0.2872 0.7992 -2.0900
F -0.6622 -1.2688 -2.7458
C -0.1571 -0.3642 -1.9142
C 0.6185 -1.0145 -0.7563
C -0.2573 0.0739 1.2507
H 1.7836 -0.5285 0.9274
H -1.8661 1.2451 1.9310
O 0.8828 -2.1866 -0.7968
C -0.9934 1.1819 1.2981
H -0.7380 2.0497 0.7052